# Geometry (computed, gas phase, Å, at the energy minimum)

51
C18H27N3O3
C -0.68 1.32 -0.13
H -2.27 0.39 1.01
H -1.36 -5.07 1.55
H 0.56 0.49 -2.85
H 3.09 0.93 -0.07
H 0.11 1.14 0.58
N 0.09 -1.32 2.49
C -2.69 3.29 -0.78
C 0.80 2.83 -1.65
H 2.20 -2.23 -1.32
C -0.70 0.15 -1.13
H -3.43 3.70 -1.47
H 3.93 -2.45 0.35
H -2.53 4.02 0.03
H 2.50 3.05 -0.36
C -0.41 2.70 -0.73
H 1.69 -0.19 1.86
N 2.17 1.03 -0.48
C 1.22 -1.78 0.46
C 2.26 -1.44 -0.58
H -0.98 -0.73 -0.56
H -1.03 -1.12 4.07
C 1.06 -1.04 1.63
C -2.00 1.39 0.64
H -0.29 3.40 0.11
H 0.92 3.89 -1.89
C -3.14 1.96 -0.20
H 4.40 -1.15 -0.74
H 0.41 -1.17 -2.38
C 3.67 -1.45 0.01
C -1.37 -4.34 0.74
H -1.86 2.02 1.52
C -0.71 -2.36 2.22
O -2.62 -3.46 3.14
H -4.03 2.11 0.40
H -2.41 -4.06 0.60
H 3.77 -0.78 0.87
H -1.52 0.31 -1.84
N 0.45 -2.84 0.21
H 2.86 2.39 -1.96
O -1.50 3.15 -1.53
H 2.66 -0.12 -2.19
H -3.40 1.29 -1.02
O -1.78 -1.72 4.24
C 2.15 2.34 -1.12
C 0.54 -0.16 -1.98
H 0.55 2.35 -2.59
H -0.97 -4.79 -0.17
C -0.53 -3.15 1.08
C -1.80 -2.59 3.22
C 1.94 -0.13 -1.34

Structure: Cc1nc([C@H](C)[C@H]2CC[C@@H]3CCCO[C@@H]3CCN2)cnc1C(=O)O